Conformers, calculated (gas phase, atoms numbered as in the SMILES, hydrogens last, ±0.004 eV)

C[C@@H]1C[C@H]2C[C@@H]([Si](C)(C)C)S[C@@]2(NO)C1

conformer,shape,relative energy (eV)
1,C5-C6-Si7-C8 175°; S11-C12-N13-O14 -47°; C12-N13-O14-H36 50°,0.000
2,C5-C6-Si7-C8 178°; S11-C12-N13-O14 -164°; C12-N13-O14-H36 -125°,0.068
3,C5-C6-Si7-C8 176°; S11-C12-N13-O14 -49°; C12-N13-O14-H36 52°,0.195
4,C5-C6-Si7-C8 60°; S11-C12-N13-O14 73°; C12-N13-O14-H36 -98°,0.195

C=C(/C=C/N)N(C)C

conformer,shape,relative energy (eV)
1,C1-C2-C3-C4 157°; C3-C4-N5-H13 150°; C1-C2-N6-C7 118°,0.000
2,C1-C2-C3-C4 43°; C3-C4-N5-H13 155°; C1-C2-N6-C7 1°,0.010
3,C1-C2-C3-C4 48°; C3-C4-N5-H13 -147°; C1-C2-N6-C7 153°,0.103

C=C(/C=C\N)N(C)C

conformer,shape,relative energy (eV)
1,C1-C2-C3-C4 -150°; C3-C4-N5-H13 17°; C1-C2-N6-C7 6°,0.000
2,C1-C2-C3-C4 40°; C3-C4-N5-H13 150°; C1-C2-N6-C7 1°,0.052
3,C1-C2-C3-C4 -52°; C3-C4-N5-H13 19°; C1-C2-N6-C7 137°,0.092

FCSCC(F)(F)F

conformer,shape,relative energy (eV)
1,F1-C2-S3-C4 -69°; C2-S3-C4-C5 -87°; S3-C4-C5-F6 61°,0.000
2,F1-C2-S3-C4 85°; C2-S3-C4-C5 -87°; S3-C4-C5-F6 -175°,0.073
3,F1-C2-S3-C4 -69°; C2-S3-C4-C5 -170°; S3-C4-C5-F6 63°,0.091
4,F1-C2-S3-C4 -179°; C2-S3-C4-C5 179°; S3-C4-C5-F6 -179°,0.299

CS[C@@H]1CNC[C@@H](OCCC[C@@]23CCCC[C@@H]2CC3)NC1

conformer,shape,relative energy (eV)
1,C1-S2-C3-C4 -82°; C6-C7-O8-C9 -163°; C7-O8-C9-C10 -174°; O8-C9-C10-C11 66°; C9-C10-C11-C12 175°,0.000
2,C1-S2-C3-C4 -68°; C6-C7-O8-C9 -168°; C7-O8-C9-C10 -172°; O8-C9-C10-C11 173°; C9-C10-C11-C12 -73°,0.057
3,C1-S2-C3-C4 -66°; C6-C7-O8-C9 -168°; C7-O8-C9-C10 174°; O8-C9-C10-C11 79°; C9-C10-C11-C12 -64°; C11 on C12 axial; C19 on C12 axial; C18 on C17 axial,0.078
4,C1-S2-C3-C4 53°; C6-C7-O8-C9 -165°; C7-O8-C9-C10 109°; O8-C9-C10-C11 -65°; C9-C10-C11-C12 -176°; C11 on C12 axial; C19 on C12 axial; C18 on C17 axial,0.088
5,C1-S2-C3-C4 75°; C6-C7-O8-C9 -145°; C7-O8-C9-C10 -71°; O8-C9-C10-C11 -62°; C9-C10-C11-C12 -179°; C11 on C12 axial; C19 on C12 axial; C18 on C17 axial,0.097

CS[C@@H]1CNC[C@@H](OCCC[C@@]23CCCC[C@H]2CC3)NC1

conformer,shape,relative energy (eV)
1,C1-S2-C3-C4 -71°; C6-C7-O8-C9 -173°; C7-O8-C9-C10 -103°; O8-C9-C10-C11 -176°; C9-C10-C11-C12 179°; C11 on C12 axial; C19 on C12 equatorial; C18 on C17 equatorial,0.000
2,C1-S2-C3-C4 -81°; C6-C7-O8-C9 -74°; C7-O8-C9-C10 -171°; O8-C9-C10-C11 60°; C9-C10-C11-C12 59°; C11 on C12 axial; C19 on C12 equatorial; C18 on C17 equatorial,0.011
3,C1-S2-C3-C4 -67°; C6-C7-O8-C9 -111°; C7-O8-C9-C10 75°; O8-C9-C10-C11 61°; C9-C10-C11-C12 174°; C11 on C12 axial; C19 on C12 equatorial; C18 on C17 equatorial,0.036
4,C1-S2-C3-C4 -66°; C6-C7-O8-C9 -141°; C7-O8-C9-C10 81°; O8-C9-C10-C11 55°; C9-C10-C11-C12 60°; C11 on C12 axial; C19 on C12 equatorial; C18 on C17 equatorial,0.077
5,C1-S2-C3-C4 -69°; C6-C7-O8-C9 -89°; C7-O8-C9-C10 -84°; O8-C9-C10-C11 -179°; C9-C10-C11-C12 173°; C11 on C12 axial; C19 on C12 equatorial; C18 on C17 equatorial,0.097